## Calculated geometry (isolated molecules, Å, at the energy minimum)

### C=C[C@H]1CC[C@]1(CC)CNO, C9H17NO

Rotational constants (GHz): 1.151, 0.882, 0.671

28
C=C[C@H]1CC[C@]1(CC)CNO
N -0.843 1.887 0.809
H -1.613 1.319 1.145
H 0.932 0.370 -2.461
C 1.377 -0.227 0.163
C 1.779 -1.091 -1.056
C -2.404 -0.897 -0.759
C -0.019 -0.003 -0.514
H 0.012 -1.145 -2.467
C -1.079 -0.983 -0.011
H -0.907 3.728 1.254
H -2.910 0.052 -0.579
H 1.622 -2.151 -0.857
H 1.069 -1.845 1.621
H -2.256 -0.992 -1.835
H -3.077 -1.693 -0.444
C 1.995 -0.241 2.582
H -1.244 -0.828 1.059
H 2.395 0.762 2.517
H -0.681 -1.997 -0.103
H -1.337 1.556 -1.227
C 1.463 -0.839 1.516
H 2.039 -0.735 3.542
H 0.313 2.076 -0.891
H 1.919 0.721 0.157
C -0.496 1.437 -0.533
O -1.444 3.190 0.670
H 2.785 -0.955 -1.447
C 0.610 -0.475 -1.851

### C=C[C@H]1CC[C@@]1(CC)CNO, C9H17NO

Rotational constants (GHz): 1.149, 1.012, 0.667

28
C=C[C@H]1CC[C@@]1(CC)CNO
H -0.265 -1.587 -1.567
H 1.330 0.466 -2.281
O -0.733 1.043 3.029
H -3.338 0.169 -0.850
H -1.039 0.218 -3.045
C 0.003 0.896 0.831
H -0.911 1.434 0.552
H 1.386 -1.577 0.795
H 2.655 0.423 1.488
H 3.739 -0.681 0.649
C 0.581 0.875 -1.603
H 0.769 1.643 1.039
H 3.126 0.745 -0.184
H -0.978 -0.501 1.889
C 0.465 0.011 -0.320
H -1.586 1.171 -1.658
C -0.848 0.448 -2.000
C -1.881 -1.238 -0.251
C 1.670 -0.847 0.035
C -3.099 -0.696 -0.246
H -3.894 -1.112 0.356
C -0.715 -0.744 -1.035
H 0.767 1.940 -1.466
H 1.951 -1.409 -0.860
N -0.197 0.126 2.053
H -0.122 0.945 3.762
C 2.866 -0.042 0.526
H -1.703 -2.119 0.361

### C=C[C@H]1CC[C@H]1/C=N/O, C7H11NO

Rotational constants (GHz): 2.286, 1.136, 0.866

20
C=C[C@H]1CC[C@H]1/C=N/O
H -2.008 1.275 -1.069
H 0.760 -1.750 0.323
C 1.460 -0.951 0.095
H 1.673 1.007 -0.699
H -3.549 -1.331 1.591
C -0.251 1.053 0.321
H -0.560 -0.162 2.166
C -0.110 0.193 -1.652
H 0.300 0.324 -2.650
H -0.606 2.314 -1.419
H 3.484 -0.369 0.094
N -2.181 -0.255 0.924
H -0.666 -0.744 -1.609
H 0.104 1.911 0.893
H 3.135 -2.073 0.717
O -2.681 -1.101 1.929
C -0.926 1.347 -1.036
C 2.761 -1.143 0.315
C 0.879 0.296 -0.466
C -1.017 0.159 1.232

### C=C[C@H]1CC[C@@H]1COc1cc(OC)cs1, C12H16O2S

Rotational constants (GHz): 1.148, 0.220, 0.213

31
C=C[C@H]1CC[C@@H]1COc1cc(OC)cs1
O 3.573 -2.916 -0.065
H -2.946 3.312 0.996
C 3.789 -0.561 0.531
O 0.139 0.374 0.652
C -3.130 2.260 0.791
C 1.665 -1.507 0.233
H -1.420 2.207 -2.902
H -4.202 2.098 0.677
C 3.084 -1.688 0.229
H -4.023 1.112 -1.716
H 4.852 -0.421 0.598
C -3.008 1.500 -1.714
H -3.121 0.789 2.520
H -1.566 1.569 2.157
C -2.501 1.210 1.733
C -2.429 1.818 -2.873
H -3.083 -0.317 0.292
H -2.946 1.702 -3.814
H 5.423 -2.333 -0.790
C 4.985 -3.009 -0.054
S 2.724 0.769 0.832
H 5.226 -4.035 -0.310
H -1.370 2.078 -0.481
C -2.354 1.617 -0.386
H -0.869 -0.898 -0.617
C -2.232 0.340 0.487
C 1.340 -0.221 0.544
C -0.974 -0.478 0.388
H 5.381 -2.773 0.935
H 0.970 -2.300 0.015
H -0.975 -1.298 1.112

### C=C[C@H]1CC[C@]2(Br)CC[C@H]2C1, C10H15Br

Rotational constants (GHz): 1.344, 0.552, 0.487

26
C=C[C@H]1CC[C@]2(Br)CC[C@H]2C1
H 2.052 -1.766 2.311
H 2.500 -0.054 2.098
H 3.716 -0.874 0.033
H -1.004 0.015 1.997
H -0.222 1.537 -1.515
C -3.695 0.952 -0.006
H 0.502 -1.422 -1.745
H -4.455 1.717 0.064
H -1.731 -0.738 -0.172
H 1.318 -0.055 -2.512
H -4.027 -0.078 -0.041
H -2.097 2.302 -0.011
C 0.768 -0.367 -1.624
C -2.399 1.260 -0.048
C 2.064 -0.927 1.619
H -1.183 0.293 -2.283
C -0.503 0.484 -1.452
H 0.325 -1.586 0.614
C -1.286 0.263 -0.135
C 2.685 -1.165 0.208
H -0.055 1.338 1.315
H 2.525 -2.192 -0.122
Br 2.279 1.601 -0.244
C 1.578 -0.252 -0.359
C -0.406 0.320 1.137
C 0.751 -0.607 0.872

### C=C[C@H]1CC[C@]2(Br)CC[C@@H]2C1, C10H15Br

Rotational constants (GHz): 1.435, 0.483, 0.421

26
C=C[C@H]1CC[C@]2(Br)CC[C@@H]2C1
C 1.311 -0.155 -0.847
Br 1.546 -2.292 1.937
H 1.223 -2.329 -0.876
H -0.275 -1.516 -1.287
H -1.392 -2.807 1.888
H 0.774 1.252 1.507
H 1.680 -0.103 -1.872
C -0.088 0.989 0.886
C -1.251 -2.369 0.903
C 0.091 -1.628 0.809
C 0.552 3.197 -1.800
H -2.137 -0.693 -0.218
H -1.457 -3.108 0.132
H 1.059 4.131 -1.992
H 1.910 2.562 -0.340
H -0.630 -0.409 2.427
H -0.344 2.990 -2.371
H -0.513 0.902 -1.228
H -0.846 1.757 1.059
C 0.593 -1.478 -0.622
C 1.008 2.328 -0.899
C 0.362 1.017 -0.579
C -0.607 -0.362 1.338
H -2.818 -0.817 1.417
H 2.180 -0.081 -0.185
C -1.929 -0.978 0.812